Deprotonation enthalpies, computed (isolated molecules, 298.15 K, machine-learned potential, ±0.5 kcal/mol):

NCNC(=S)NCC(=O)O

ion formed	atom	deprotonation enthalpy (kcal/mol)
NCNC(=S)NCC(=O)[O-]	O	322.4
NC[N-]C(=S)NCC(=O)O	N	335.8
NCNC(=S)[N-]CC(=O)O	N	338.0
NCNC(=S)N[CH-]C(=O)O	C	347.7

NCNC(=S)NOC(F)(F)F

ion formed	atom	deprotonation enthalpy (kcal/mol)
NCNC(=S)[N-]OC(F)(F)F	N	326.2
NC[N-]C(=S)NOC(F)(F)F	N	333.5

NNC(N)=S

ion formed	atom	deprotonation enthalpy (kcal/mol)
N[N-]C(N)=S	N	342.7
[NH-]C(=S)NN	N	344.0
[NH-]NC(N)=S	N	361.4